Torsional profiles, calculated (gas phase, the rest relaxed at each angle, atoms numbered as in the SMILES, hydrogens last, ±0.004 eV)

**Sc1cccnc1**

{"h8_s1_c2_c3_angle_degrees": -150, "energy_ev": 0.010}
{"h8_s1_c2_c3_angle_degrees": -120, "energy_ev": 0.026}
{"h8_s1_c2_c3_angle_degrees": -90, "energy_ev": 0.032}
{"h8_s1_c2_c3_angle_degrees": -60, "energy_ev": 0.028}
{"h8_s1_c2_c3_angle_degrees": -30, "energy_ev": 0.020}
{"h8_s1_c2_c3_angle_degrees": 0, "energy_ev": 0.017}
{"h8_s1_c2_c3_angle_degrees": 30, "energy_ev": 0.020}
{"h8_s1_c2_c3_angle_degrees": 60, "energy_ev": 0.028}
{"h8_s1_c2_c3_angle_degrees": 90, "energy_ev": 0.032}
{"h8_s1_c2_c3_angle_degrees": 120, "energy_ev": 0.026}
{"h8_s1_c2_c3_angle_degrees": 150, "energy_ev": 0.010}
{"h8_s1_c2_c3_angle_degrees": 180, "energy_ev": 0.000}

**[SiH3]CCc1ccccc1**

{"si1_c2_c3_c4_angle_degrees": -150, "energy_ev": 0.057}
{"si1_c2_c3_c4_angle_degrees": -120, "energy_ev": 0.123}
{"si1_c2_c3_c4_angle_degrees": -90, "energy_ev": 0.059}
{"si1_c2_c3_c4_angle_degrees": -60, "energy_ev": 0.005}
{"si1_c2_c3_c4_angle_degrees": -30, "energy_ev": 0.068}
{"si1_c2_c3_c4_angle_degrees": 0, "energy_ev": 0.156}
{"si1_c2_c3_c4_angle_degrees": 30, "energy_ev": 0.068}
{"si1_c2_c3_c4_angle_degrees": 60, "energy_ev": 0.005}
{"si1_c2_c3_c4_angle_degrees": 90, "energy_ev": 0.059}
{"si1_c2_c3_c4_angle_degrees": 120, "energy_ev": 0.123}
{"si1_c2_c3_c4_angle_degrees": 150, "energy_ev": 0.057}
{"si1_c2_c3_c4_angle_degrees": 180, "energy_ev": 0.000}

**CN(C)/C=C/CF**

{"c4_c5_c6_f7_angle_degrees": -150, "energy_ev": 0.081}
{"c4_c5_c6_f7_angle_degrees": -120, "energy_ev": 0.004}
{"c4_c5_c6_f7_angle_degrees": -90, "energy_ev": 0.017}
{"c4_c5_c6_f7_angle_degrees": -60, "energy_ev": 0.102}
{"c4_c5_c6_f7_angle_degrees": -30, "energy_ev": 0.099}
{"c4_c5_c6_f7_angle_degrees": 0, "energy_ev": 0.081}
{"c4_c5_c6_f7_angle_degrees": 30, "energy_ev": 0.099}
{"c4_c5_c6_f7_angle_degrees": 60, "energy_ev": 0.102}
{"c4_c5_c6_f7_angle_degrees": 90, "energy_ev": 0.017}
{"c4_c5_c6_f7_angle_degrees": 120, "energy_ev": 0.004}
{"c4_c5_c6_f7_angle_degrees": 150, "energy_ev": 0.081}
{"c4_c5_c6_f7_angle_degrees": 180, "energy_ev": 0.179}

**CC(=O)Nc1ccc(Cl)[nH]1**

{"c2_n4_c5_c6_angle_degrees": -150, "energy_ev": 0.046}
{"c2_n4_c5_c6_angle_degrees": -120, "energy_ev": 0.153}
{"c2_n4_c5_c6_angle_degrees": -90, "energy_ev": 0.209}
{"c2_n4_c5_c6_angle_degrees": -60, "energy_ev": 0.248}
{"c2_n4_c5_c6_angle_degrees": -30, "energy_ev": 0.266}
{"c2_n4_c5_c6_angle_degrees": 0, "energy_ev": 0.261}
{"c2_n4_c5_c6_angle_degrees": 30, "energy_ev": 0.266}
{"c2_n4_c5_c6_angle_degrees": 60, "energy_ev": 0.248}
{"c2_n4_c5_c6_angle_degrees": 90, "energy_ev": 0.209}
{"c2_n4_c5_c6_angle_degrees": 120, "energy_ev": 0.153}
{"c2_n4_c5_c6_angle_degrees": 150, "energy_ev": 0.046}
{"c2_n4_c5_c6_angle_degrees": 180, "energy_ev": 0.000}